Electron affinities of radicals (calculated, isolated molecules, 298.15 K, ±2 kJ/mol)

| radical | anion | electron affinity (kJ/mol) |
| --- | --- | --- |
| CS(=O)(=O)[C]1CN(Br)CCO1 | CS(=O)(=O)[C-]1CN(Br)CCO1 | 186 |
| C#CC([NH])(C#N)CF | C#CC([NH-])(C#N)CF | 224 |
| CC(O)(c1ccc[nH]1)c1c(Br)ncnc1CC=N[O] | CC(O)(c1ccc[nH]1)c1c(Br)ncnc1CC=N[O-] | 234 |
| [CH2]S(=O)(=O)C1CN(Br)CCO1 | [CH2-]S(=O)(=O)C1CN(Br)CCO1 | 248 |
| CC(O)(C1=CC=C[N]1)c1c(Br)ncnc1CC=NO | CC(O)(c1ccc[n-]1)c1c(Br)ncnc1CC=NO | 274 |
| CC([O])(c1ccc[nH]1)c1c(Br)ncnc1CC=NO | CC([O-])(c1ccc[nH]1)c1c(Br)ncnc1CC=NO | 316 |
| [C]#CC(N)(C#N)CF | [C-]#CC(N)(C#N)CF | 372 |